Electron affinities of radicals (calculated, gas phase, 298.15 K, from a machine-learned potential, ±0.5 kcal/mol):

radical: anion; electron affinity (kcal/mol)
[O]N1CCC(Cc2ccccc2)C1: [O-]N1CCC(Cc2ccccc2)C1; 13.3
[O]N1CCC(c2ccccc2)C1: [O-]N1CCC(c2ccccc2)C1; 17.8
[O]N1CCC(Cl)C1: [O-]N1CCC(Cl)C1; 19.5
[O]N1CCC(Br)C1: [O-]N1CCC(Br)C1; 19.9
[O]N1CCC(C(F)(F)F)C1: [O-]N1CCC(C(F)(F)F)C1; 21.3
[O]CN1CCCC1: [O-]CN1CCCC1; 47.5
ON1CCC([S])C1: ON1CCC([S-])C1; 51.2
[S]C1CCN(Cc2ccccc2)C1: [S-]C1CCN(Cc2ccccc2)C1; 51.8